Geometry (calculated, isolated molecules, Å, at the energy minimum):

14
C4H6F3N
H 1.4136 1.0277 0.6001
H 1.7595 -0.5411 1.4841
F -1.9953 0.9316 1.6841
C 1.1546 -0.0056 0.7702
F -0.8309 1.9136 0.1680
H 0.8141 -1.8028 -0.4562
C 0.6048 -0.7391 -0.4153
C -0.3088 -0.3396 0.7089
H 1.3723 -0.0546 -2.1600
H -0.6754 -1.1320 1.3432
C -1.3310 0.7355 0.5319
N 0.5055 -0.0087 -1.6444
H -0.2300 -0.3776 -2.2306
F -2.2529 0.3929 -0.3841
SMILES: N[C@H]1C[C@H]1C(F)(F)F

14
C4H6F3N
C 0.7869 0.3775 -0.0705
H -0.9343 1.7268 0.2783
C -1.1631 -0.9194 1.0124
H -0.5634 1.3961 -1.4868
H 2.3655 -0.6102 -0.8741
F -0.6611 -2.1083 1.3767
H -0.5736 -1.0467 -1.0579
C -0.4721 1.0881 -0.4576
H 2.3301 0.9794 -1.2356
H 1.1299 0.5474 0.9437
C -0.4926 -0.3921 -0.2041
F -1.0294 -0.0994 2.0651
F -2.4765 -1.0982 0.8196
N 1.7535 0.1590 -1.1093
SMILES: N[C@H]1C[C@@H]1C(F)(F)F

32
C13H17NO
H -2.2305 3.5525 -1.6576
H -1.6428 4.1357 0.7222
O 3.1864 -2.6549 -0.1267
H 2.7129 0.2354 -0.7331
C -0.1001 -1.3473 0.3511
C 1.8738 -2.4542 0.1418
C -1.0175 -0.2922 0.3190
H 0.9982 -4.3814 0.8313
N -0.2770 -2.6552 0.7159
H 0.0150 3.5859 0.4712
H -1.9426 1.9192 -2.2751
H -1.1359 -3.0622 1.0283
H -2.9649 1.4642 1.3051
H 4.6759 -4.0097 -0.1508
C -1.5671 2.6879 -1.5994
C -0.9845 3.2663 0.7623
C 3.6210 -3.9793 0.1001
H -0.9387 2.9153 1.7935
H -2.0435 -0.4604 0.6132
C 1.2454 -1.1799 -0.0198
H 3.4841 -4.2580 1.1479
H -0.5828 2.9937 -1.9511
C 1.6841 0.0823 -0.4388
C -0.5801 0.9562 -0.0945
H -3.5583 2.7093 0.2082
H 3.0723 -4.6807 -0.5331
H 1.1161 2.0940 -0.7967
C -1.5125 2.1621 -0.1605
C 0.9275 -3.3368 0.5909
C -2.9346 1.8174 0.2737
H -3.3758 1.0541 -0.3680
C 0.7768 1.1207 -0.4703
SMILES: COc1c[nH]c2cc(C(C)(C)C)ccc12

19
C10H6N2S
H 0.0214 1.2365 2.0402
H 0.7808 -0.4805 -1.8062
H 2.8257 0.8979 -2.0111
C 0.2539 0.2984 0.1160
C 2.5656 1.8512 -0.1058
H 3.4599 2.4515 -0.1915
N -3.1413 -4.2362 -1.6981
C -2.0086 -0.3206 1.0872
C 1.7690 1.9437 1.0312
C -2.2772 -2.1685 -0.4103
S -3.2253 -1.4862 0.8530
C 1.0613 0.2032 -1.0188
H 2.0465 2.6104 1.8351
C -2.7341 -3.3104 -1.1345
C 0.6211 1.1712 1.1425
C 2.2092 0.9778 -1.1272
N -1.1390 -1.5748 -0.6426
H -2.1216 0.4504 1.8293
C -0.9673 -0.5150 0.2114
SMILES: N#Cc1nc(-c2ccccc2)cs1

17
C7H6BrNO2
C -2.0283 -1.2576 -0.0841
N -1.3195 -0.1349 -0.1950
C 0.9046 3.2856 -0.5366
C -0.1234 -2.5443 0.5165
H 1.6634 3.1557 -1.3036
H 0.2012 4.0599 -0.8169
H -3.0877 -1.1741 -0.2872
O 2.0201 1.0151 0.1222
H 1.7059 -1.3879 0.5920
H -2.1057 -3.3698 0.3405
C -0.0114 -0.2210 0.0497
O 0.1233 2.0921 -0.4065
H 1.3880 3.5242 0.4070
C -1.4856 -2.4897 0.2668
C 0.6428 -1.3961 0.4102
C 0.8279 1.0176 -0.0699
Br 0.6844 -4.1747 0.9951
SMILES: COC(=O)c1cc(Br)ccn1

31
C12H15N3O
H 1.6127 -1.0520 -0.2791
C 2.6316 1.5621 -3.4554
H -1.4399 -0.2219 -1.7700
H 3.2486 3.1263 -2.2191
H 2.0085 2.3853 -0.2267
C -1.7915 -2.4272 1.5642
H -1.0231 1.3473 1.6203
C -1.2835 -0.4260 2.7871
C 1.2816 -0.6366 -1.2326
C 2.1710 1.6720 -1.0322
C 2.3936 2.4594 -2.3255
H 2.0469 -0.8060 -1.9875
H -2.2733 1.1158 -0.9897
H -2.1036 -3.3646 3.9526
H 3.0458 1.0665 -0.8021
H -1.9201 -2.2185 -0.5588
C -1.5645 -1.7943 2.7860
H 0.3857 -1.1621 -1.5403
C -1.4148 0.4511 -0.9130
N -1.5510 -2.5238 3.9772
O -0.3130 2.5721 -0.8374
H -2.0041 -3.4883 1.5426
N 1.0245 0.7882 -1.1233
H 1.5107 3.0636 -2.5253
C -1.7394 -1.7056 0.3779
C -1.2367 0.2858 1.5978
N 2.8184 0.8125 -4.3159
C -0.2006 1.3582 -0.9669
C -1.4632 -0.3415 0.3721
H -1.7572 -1.9779 4.7971
H -1.0999 0.0804 3.7261
SMILES: CN(CCC#N)C(=O)Cc1ccc(N)cc1